## Conformers, calculated (isolated molecules, atoms numbered as in the SMILES, hydrogens last, machine-learned potential, ±0.4 kJ/mol)

### COC(=O)[C@H]1C(=O)OC[C@H]1CCl

conformer: shape, energy above the lowest (kJ/mol)
- 1: C1-O2-C3-O4 2°; O2-C3-C5-C6 104°; C9-C10-C11-Cl12 177°, 0.00
- 2: C1-O2-C3-O4 2°; O2-C3-C5-C6 108°; C9-C10-C11-Cl12 -63°, 2.38
- 3: C1-O2-C3-O4 -2°; O2-C3-C5-C6 -40°; C9-C10-C11-Cl12 -62°, 3.47
- 4: C1-O2-C3-O4 4°; O2-C3-C5-C6 103°; C9-C10-C11-Cl12 -66°, 4.22

### CO[C@H]1C[N@@]1C(C)C

- 1: C1-O2-C3-C4 88°; C4-N5-C6-C7 154°, 0.00
- 2: C1-O2-C3-C4 -174°; C4-N5-C6-C7 164°, 1.85